Geometry, calculated (gas phase, Å, at the energy minimum)

**O=C[C@H]1C[C@@H]1[C@H]1CO1, C6H8O2**

Rotational constants (GHz): 5.145, 1.246, 1.174

16
O=C[C@H]1C[C@@H]1[C@H]1CO1 C6H8O2
H -1.042 -1.407 -1.273
H -0.300 -0.493 1.579
H 0.979 0.006 -1.179
H 2.949 -0.930 -0.044
H -1.172 3.107 -0.006
C -0.461 -1.481 -0.367
C -1.231 0.907 0.175
C -0.421 -0.293 0.522
C 0.791 -0.621 -0.320
C -0.622 2.190 -0.165
H 0.458 2.269 -0.164
C 1.963 -1.179 0.383
H -0.379 -2.455 0.091
O 1.885 -1.876 1.370
H -2.238 0.918 0.581
O -1.159 1.337 -1.184

**O=C[C@H]1C[C@@H]1[C@@H]1CO1, C6H8O2**

Rotational constants (GHz): 6.583, 1.115, 1.105

16
O=C[C@H]1C[C@@H]1[C@@H]1CO1 C6H8O2
C -0.286 0.611 -1.053
O 2.604 0.760 -1.547
H 1.026 -1.084 -0.608
H -1.285 0.952 -0.832
H 2.695 2.104 -0.058
H -2.311 -1.331 -0.199
C 2.124 1.323 -0.588
O -1.578 -0.166 1.420
C -1.867 -1.417 0.785
H 0.021 0.604 -2.088
C 0.780 1.025 -0.056
H -2.280 -2.173 1.438
C 0.304 -0.413 -0.161
C -0.487 -0.970 0.968
H 0.088 -1.414 1.773
H 0.452 1.588 0.805

**O=C[C@H]1C[C@H]1CCl, C5H7ClO**

Rotational constants (GHz): 3.333, 1.609, 1.295

14
O=C[C@H]1C[C@H]1CCl C5H7ClO
C 1.032 1.334 -0.481
H -1.141 -1.316 -0.813
H -0.668 0.663 1.496
Cl -2.455 1.210 0.075
H 1.157 -2.112 -0.232
O 1.240 1.687 0.659
H -1.920 -0.599 1.468
H 1.265 -0.836 1.082
C -0.544 -0.689 -0.165
H 0.750 -0.273 -1.914
C 0.647 -0.042 -0.865
H 1.116 2.054 -1.310
C -1.318 0.070 0.861
C 0.839 -1.151 0.140

**O=C[C@H]1C[C@@H]1CCl, C5H7ClO**

Rotational constants (GHz): 4.327, 1.168, 1.013

14
O=C[C@H]1C[C@@H]1CCl C5H7ClO
C -0.187 0.568 0.241
C 0.196 -0.844 -0.149
H -1.994 -0.674 0.044
C 0.486 1.699 -0.461
H -0.050 2.633 -0.319
H 1.073 -2.563 0.906
O -0.558 -1.869 1.850
C 0.245 -1.837 0.945
H 0.584 1.501 -1.526
H 0.932 -0.951 -0.933
H -0.381 0.702 1.296
Cl 2.142 1.963 0.167
C -1.158 -0.273 -0.509
H -1.329 -0.052 -1.552

**O=C[C@H]1C[C@H]1O, C4H6O2**

Rotational constants (GHz): 5.602, 3.690, 2.773

12
O=C[C@H]1C[C@H]1O C4H6O2
H -1.487 -1.016 -0.374
C -0.199 0.843 -1.285
H 0.788 0.516 1.999
H 0.292 1.325 -2.143
O -0.863 -1.661 -0.013
H 1.035 -1.636 0.716
C 0.675 0.348 -0.222
H -0.895 0.706 1.289
H 1.733 0.523 -0.345
O -1.412 0.718 -1.272
C 0.102 0.300 1.195
C 0.231 -0.966 0.454

**O=C[C@H]1C[C@H]1c1ccc(F)cc1, C10H9FO**

Rotational constants (GHz): 1.927, 0.531, 0.465

21
O=C[C@H]1C[C@H]1c1ccc(F)cc1 C10H9FO
F 3.085 0.747 2.828
H -1.549 -1.814 -0.234
C -1.008 -0.951 -0.600
H -1.247 0.341 1.756
C 0.091 -0.481 0.294
H 1.677 -1.196 -0.958
C -1.592 1.479 -1.230
H -0.516 1.732 -1.225
C -0.213 0.159 1.497
C 2.108 0.344 2.001
C 2.449 -0.287 0.820
H -0.045 -0.328 -2.483
H -1.318 -1.617 -2.696
H 0.570 1.078 3.290
C 0.791 0.577 2.360
C 1.428 -0.698 -0.031
C -1.903 0.041 -1.333
H -2.954 -0.193 -1.402
H 3.489 -0.447 0.580
O -2.431 2.346 -1.157
C -0.913 -0.831 -2.079